Calculated positions (Å), displacements from the relaxed shape (Å), forces (eV/Å, ±0.009) and work on the way back, half of force times distance (eV), a distorted molecule. Atoms in the order of the SMILES, hydrogens last

# N#Cc1ccc(CC[C@@H](Br)[N+](=O)[O-])cc1

atom x y z dx dy dz Fx Fy Fz work
N1 2.256 -4.520 2.082 0.000 0.000 0.000 0.010 -0.075 0.024 0.000
C2 1.760 -3.511 1.807 0.000 0.000 0.000 0.163 0.053 -0.059 0.000
C3 1.143 -2.260 1.469 0.000 0.000 0.000 -1.421 -0.590 0.633 0.000
C4 1.894 -1.253 0.865 0.000 0.000 0.000 -0.286 0.011 0.069 0.000
C5 1.291 -0.044 0.542 0.000 0.000 0.000 0.001 -0.013 0.006 0.000
C6 -0.059 0.175 0.815 0.000 0.000 0.000 0.084 -0.267 0.086 0.000
C7 -0.731 1.466 0.429 0.000 0.000 0.000 -0.049 -0.022 0.033 0.000
C8 -1.589 1.329 -0.835 0.000 0.000 0.000 0.007 0.000 0.003 0.000
C9 -0.762 0.982 -2.051 0.000 0.000 0.000 0.006 0.015 -0.005 0.000
Br10 -1.851 0.772 -3.622 0.000 0.000 0.000 -0.005 0.000 -0.004 0.000
N11 0.234 2.083 -2.319 0.000 0.000 0.000 0.031 -0.013 -0.002 0.000
O12 1.408 1.748 -2.380 0.000 0.000 0.000 -0.014 -0.005 0.002 0.000
O13 -0.190 3.219 -2.415 0.000 0.000 0.000 -0.016 0.017 0.003 0.000
C14 -0.798 -0.843 1.422 0.000 0.000 0.000 -0.094 -1.623 0.693 0.000
C15 -0.254 -2.115 1.790 -0.046 -0.062 0.039 3.682 5.187 -3.119 0.306
H16 2.940 -1.419 0.651 0.000 0.000 0.000 -0.036 -0.037 0.025 0.000
H17 1.875 0.733 0.068 0.000 0.000 0.000 0.012 0.013 -0.009 0.000
H18 -1.382 1.798 1.239 0.000 0.000 0.000 0.008 -0.007 -0.016 0.000
H19 0.016 2.248 0.288 0.000 0.000 0.000 0.011 -0.006 0.002 0.000
H20 -2.125 2.256 -1.035 0.000 0.000 0.000 -0.001 0.004 -0.005 0.000
H21 -2.322 0.533 -0.708 0.000 0.000 0.000 -0.008 -0.010 0.006 0.000
H22 -0.170 0.082 -1.942 0.000 0.000 0.000 -0.001 -0.008 0.001 0.000
H23 -1.844 -0.683 1.648 0.000 0.000 0.000 -0.056 0.151 -0.048 0.000
H24 -0.782 -2.836 2.226 0.000 0.000 0.000 -2.029 -2.774 1.683 0.000

Sum of the work: 0.306 eV. Energy above the relaxed shape: 0.293 eV